**Tautomeric equilibria, computed (isolated molecules, 298.15 K, ±0.5 kcal/mol)**

| tautomer A | tautomer B | ΔH (A to B) (kcal/mol) | ΔG (A to B) (kcal/mol) | B at equilibrium (%) |
| --- | --- | --- | --- | --- |
| COCNC(=O)NCC(F)(F)F | COCNC(O)=NCC(F)(F)F | 16.7 | 17.0 | <1 |
| COCNC(=O)NCC(F)(F)F | COCN=C(O)NCC(F)(F)F | 14.2 | 14.5 | <1 |
| COCNC(=O)NCC(N)=O | COCNC(O)=NCC(=N)O | 29.1 | 29.0 | <1 |
| COCNC(=O)NCC(N)=O | COCNC(O)=NCC(N)=O | 13.8 | 14.3 | <1 |
| COCNC(=O)NCC(N)=O | COCN=C(O)NCC(N)=O | 14.2 | 14.6 | <1 |
| COCNC(=O)NCC(N)=O | COCNC(=O)NCC(=N)O | 13.2 | 13.1 | <1 |
| COCNC(=O)NCC1CC1 | COCNC(O)=NCC1CC1 | 18.5 | 19.1 | <1 |
| COCNC(=O)NCC1CC1 | COCN=C(O)NCC1CC1 | 14.1 | 14.6 | <1 |
| COCNC(=O)NCC=O | COCNC(=O)NC=CO | 4.7 | 5.1 | <1 |
| COCNC(=O)NCC=O | COCN=C(O)NCC=O | 14.1 | 14.7 | <1 |
| COCNC(=O)NCC=O | COCN=C(O)NC=CO | 24.0 | 23.6 | <1 |
| COCNC(=O)NCC=O | COCNC(O)=NC=CO | 24.0 | 24.4 | <1 |